Computed isomers (gas phase, 298.15 K)

C16H31FN2 (±0.3 kcal/mol):

isomer: relative enthalpy (kcal/mol)
CC(C)(CF)[C@@H]1CC[C@@H](CN[C@H]2CCCCNC2)C1: 0.0
CC(C)(CF)[C@@H]1CC[C@H](CN[C@H]2CCCCNC2)C1: 0.5
CC(C)(CF)[C@@H]1CC[C@@H](CN[C@@H]2CCCCNC2)C1: 1.9
CC(C)(CF)[C@@H]1CC[C@H](CN[C@@H]2CCCCNC2)C1: 0.6

C12H11F3N2 (±0.3 kcal/mol):

CN(/C=C\C#N)Cc1ccc(C(F)(F)F)cc1: 1.4
CN(/C=C/C#N)Cc1ccc(C(F)(F)F)cc1: 0.0

C2H3ClOS (±0.2 kcal/mol):

O=C(Cl)CS: 0.0
OC(=S)CCl: 6.2
O=C(S)CCl: 1.3
S[C@@H]1O[C@@H]1Cl: 31.8

C6H8F2S (±0.19 kcal/mol):

FC(F)/C=C/[C@@H]1C[C@H]1S: 0.8
FC(F)/C=C\[C@@H]1C[C@@H]1S: 2.2
FC(F)/C=C\[C@@H]1C[C@H]1S: 1.5
FC(F)/C=C/[C@@H]1C[C@@H]1S: 0.0

C9H16 (±0.4 kcal/mol):

CC[C@@H]1CC[C@H]1C1CC1: 41.8
C=C(C)[C@@H]1CC[C@H]1CC: 32.3
C=CC[C@@H]1CC[C@H]1CC: 35.7
C[C@@H]1C[C@H]2CCC[C@@H]1C2: 0.0

C10H9F3O2 (±0.7 kcal/mol):

FC(F)(F)OC/C=C\Oc1ccccc1: 15.4
OOC/C=C/c1ccc(C(F)(F)F)cc1: 65.0
O[C@@H](/C=C\Oc1ccccc1)C(F)(F)F: 15.0
OC(O)/C=C/c1ccc(C(F)(F)F)cc1: 0.0

C4H6N2O3 (±0.19 kcal/mol):

NC(=O)CC(=O)/N=C\O: 0.0
NC(=O)CC(=O)/N=C/O: 2.7

C14H22BrNO2S2 (±0.3 kcal/mol):

CC(=O)N[C@@H]1C[C@@](Br)(O[C@]23CCC[C@@H]2CSC3)CCS1: 3.5
CC(=O)N[C@@H]1C[C@@](Br)(O[C@]23CCC[C@H]2CSC3)CCS1: 0.3
CC(=O)N[C@@H]1C[C@@](Br)(O[C@@]23CCC[C@H]2CSC3)CCS1: 1.2
CC(=O)N[C@@H]1C[C@@](Br)(O[C@@]23CCC[C@@H]2CSC3)CCS1: 0.0